Bond lengths and angles (computed, isolated molecules, atoms numbered as in the SMILES, hydrogens last):

C#CC/C=N/C(=O)CC(C)C:

| bond | length (Å) |
| --- | --- |
| C1#C2 | 1.204 |
| C2-C3 | 1.462 |
| C3-C4 | 1.500 |
| C4=N5 | 1.269 |
| N5-C6 | 1.421 |
| C6=O7 | 1.208 |
| C6-C8 | 1.506 |
| C8-C9 | 1.522 |
| C9-C10 | 1.524 |
| C9-C11 | 1.523 |

| angle | value (degrees) |
| --- | --- |
| C1-C2-C3 | 178.2 |
| C2-C3-C4 | 111.3 |
| C3-C4-N5 | 121.1 |
| C4-N5-C6 | 116.2 |
| N5-C6-O7 | 122.2 |
| N5-C6-C8 | 112.9 |
| O7-C6-C8 | 124.8 |
| C6-C8-C9 | 114.3 |
| C8-C9-C10 | 111.0 |
| C8-C9-C11 | 109.8 |
| C10-C9-C11 | 110.7 |

CC(=O)CCC(=O)N(C)CBr:

| bond | length (Å) |
| --- | --- |
| C1-C2 | 1.501 |
| C2=O3 | 1.212 |
| C2-C4 | 1.518 |
| C4-C5 | 1.515 |
| C5-C6 | 1.516 |
| C6=O7 | 1.216 |
| C6-N8 | 1.381 |
| N8-C9 | 1.454 |
| N8-C10 | 1.403 |
| C10-Br11 | 2.001 |

| angle | value (degrees) |
| --- | --- |
| C1-C2-O3 | 122.5 |
| C1-C2-C4 | 116.7 |
| O3-C2-C4 | 120.8 |
| C2-C4-C5 | 111.3 |
| C4-C5-C6 | 109.7 |
| C5-C6-O7 | 121.6 |
| C5-C6-N8 | 117.3 |
| O7-C6-N8 | 121.1 |
| C6-N8-C9 | 118.4 |
| C6-N8-C10 | 122.0 |
| C9-N8-C10 | 116.8 |
| N8-C10-Br11 | 113.2 |

C=CO[C@H](C=C)/C=C/C(C)=O:

| bond | length (Å) |
| --- | --- |
| C1=C2 | 1.333 |
| C2-O3 | 1.358 |
| O3-C4 | 1.417 |
| C4-C5 | 1.502 |
| C5=C6 | 1.330 |
| C4-C7 | 1.504 |
| C7=C8 | 1.335 |
| C8-C9 | 1.480 |
| C9-C10 | 1.507 |
| C9=O11 | 1.216 |

| angle | value (degrees) |
| --- | --- |
| C1-C2-O3 | 128.5 |
| C2-O3-C4 | 117.1 |
| O3-C4-C5 | 108.3 |
| O3-C4-C7 | 110.9 |
| C5-C4-C7 | 109.3 |
| C4-C5-C6 | 124.8 |
| C4-C7-C8 | 123.8 |
| C7-C8-C9 | 124.4 |
| C8-C9-C10 | 119.1 |
| C8-C9-O11 | 119.5 |
| C10-C9-O11 | 121.5 |

O=C1N[C@H]([C@H]2CO2)[C@@H]1S:

| bond | length (Å) |
| --- | --- |
| O1=C2 | 1.198 |
| C2-N3 | 1.369 |
| N3-C4 | 1.456 |
| C4-C5 | 1.500 |
| C5-C6 | 1.459 |
| C6-O7 | 1.434 |
| C4-C8 | 1.562 |
| C8-S9 | 1.791 |
| C8-C2 | 1.547 |
| O7-C5 | 1.429 |

| angle | value (degrees) |
| --- | --- |
| O1-C2-N3 | 133.5 |
| O1-C2-C8 | 135.8 |
| N3-C2-C8 | 90.7 |
| C2-N3-C4 | 96.6 |
| N3-C4-C5 | 114.6 |
| N3-C4-C8 | 87.0 |
| C5-C4-C8 | 117.2 |
| C4-C5-C6 | 122.4 |
| C4-C5-O7 | 114.5 |
| C6-C5-O7 | 59.5 |
| C5-C6-O7 | 59.2 |
| C6-O7-C5 | 61.3 |
| C4-C8-S9 | 121.5 |
| C4-C8-C2 | 85.5 |

O=C1N[C@H]([C@@H]2CO2)[C@H]1S:

| bond | length (Å) |
| --- | --- |
| O1=C2 | 1.199 |
| C2-N3 | 1.366 |
| N3-C4 | 1.466 |
| C4-C5 | 1.493 |
| C5-C6 | 1.460 |
| C6-O7 | 1.431 |
| C4-C8 | 1.552 |
| C8-S9 | 1.800 |
| C8-C2 | 1.539 |
| O7-C5 | 1.428 |

| angle | value (degrees) |
| --- | --- |
| O1-C2-N3 | 134.0 |
| O1-C2-C8 | 134.7 |
| N3-C2-C8 | 91.3 |
| C2-N3-C4 | 95.7 |
| N3-C4-C5 | 114.7 |
| N3-C4-C8 | 87.1 |
| C5-C4-C8 | 116.1 |
| C4-C5-C6 | 120.5 |
| C4-C5-O7 | 115.2 |
| C6-C5-O7 | 59.4 |
| C5-C6-O7 | 59.2 |
| C6-O7-C5 | 61.4 |
| C4-C8-S9 | 114.8 |
| C4-C8-C2 | 85.6 |

CP(C)c1ccc(C(N)=O)cc1:

| bond | length (Å) |
| --- | --- |
| C1-P2 | 1.838 |
| P2-C3 | 1.838 |
| P2-C4 | 1.835 |
| C4:C5 | 1.395 |
| C5:C6 | 1.392 |
| C6:C7 | 1.392 |
| C7-C8 | 1.496 |
| C8-N9 | 1.366 |
| C8=O10 | 1.216 |
| C7:C11 | 1.395 |
| C11:C12 | 1.386 |
| C12:C4 | 1.400 |

| angle | value (degrees) |
| --- | --- |
| C1-P2-C3 | 99.0 |
| C1-P2-C4 | 100.2 |
| C3-P2-C4 | 100.2 |
| P2-C4-C5 | 118.1 |
| P2-C4-C12 | 123.5 |
| C5-C4-C12 | 118.4 |
| C4-C5-C6 | 120.9 |
| C5-C6-C7 | 120.1 |
| C6-C7-C8 | 123.1 |
| C6-C7-C11 | 119.4 |
| C8-C7-C11 | 117.5 |
| C7-C8-N9 | 116.1 |
| C7-C8-O10 | 121.9 |
| N9-C8-O10 | 122.1 |